Geometry and vibrations, computed (isolated molecules, Å, at the energy minimum)

O=C(O)[C@@H]1CO[C@@H](OP(=O)(O)O)C1, C5H9O7P:

Frequencies (harmonic, cm-1): 26, 41, 45, 52, 118, 156, 170, 232, 257, 290, 333, 360, 424, 432, 461, 486, 514, 551, 593, 615, 668, 744, 768, 839, 879, 906, 938, 951, 967, 976, 1000, 1040, 1067, 1104, 1116, 1127, 1145, 1174, 1208, 1257, 1296, 1317, 1333, 1345, 1363, 1398, 1409, 1432, 1492, 1532, 1823, 3066, 3091, 3098, 3126, 3129, 3162, 3723, 3769, 3858
Zero-point energy: 429 kJ/mol
Entropy at 298.15 K (vibrations below 60 cm^-1 counted as 60): 480.5 J/(mol K)
Rotational constants (GHz): 1.902, 0.340, 0.332

22
O=C(O)[C@@H]1CO[C@@H](OP(=O)(O)O)C1
O -1.656 3.179 0.930
C -1.783 2.315 0.105
O -2.833 2.254 -0.740
C -0.849 1.160 -0.119
C -1.483 -0.171 0.320
O -0.418 -0.942 0.905
C 0.797 -0.239 0.787
O 1.440 -0.581 -0.443
P 1.984 -2.077 -0.565
O 2.888 -2.460 0.508
O 0.687 -2.944 -0.764
O 2.586 -2.097 -2.015
C 0.420 1.220 0.720
H -3.400 3.008 -0.532
H -0.608 1.112 -1.180
H -2.244 -0.028 1.087
H -1.914 -0.718 -0.515
H 1.434 -0.536 1.616
H 0.014 -2.669 -0.125
H 3.541 -2.200 -1.978
H 0.192 1.589 1.718
H 1.205 1.826 0.281

O=C(O)[C@@H]1CO[C@H](OP(=O)(O)O)C1, C5H9O7P:

Frequencies (harmonic, cm-1): 22, 55, 100, 127, 137, 172, 207, 235, 263, 311, 362, 401, 416, 434, 480, 497, 540, 590, 623, 643, 696, 762, 782, 818, 864, 908, 964, 980, 983, 986, 1009, 1022, 1066, 1077, 1099, 1153, 1169, 1190, 1219, 1250, 1262, 1314, 1336, 1342, 1352, 1389, 1411, 1435, 1495, 1528, 1792, 3061, 3093, 3107, 3144, 3150, 3155, 3571, 3761, 3856
Zero-point energy: 432 kJ/mol
Entropy at 298.15 K (vibrations below 60 cm^-1 counted as 60): 461.8 J/(mol K)
Rotational constants (GHz): 1.215, 0.545, 0.448

22
O=C(O)[C@@H]1CO[C@H](OP(=O)(O)O)C1
O -0.532 1.636 1.292
C -0.805 0.560 1.770
O -0.841 0.369 3.095
C -1.118 -0.712 1.033
C 0.065 -1.715 1.164
O 0.398 -2.094 -0.168
C 0.073 -1.033 -0.996
O 1.082 -0.026 -0.817
P 1.178 1.174 -1.858
O 0.821 0.805 -3.219
O 2.661 1.675 -1.657
O 0.335 2.324 -1.224
C -1.268 -0.537 -0.479
H -0.601 1.208 3.510
H -2.013 -1.130 1.489
H 0.926 -1.252 1.645
H -0.208 -2.616 1.705
H 0.083 -1.366 -2.029
H 3.244 1.290 -2.316
H 0.063 2.156 -0.303
H -1.497 0.481 -0.780
H -2.046 -1.197 -0.857

O=C(O)[C@@H]1CO[C@@H](O[N+](=O)[O-])C1, C5H7NO6:

Frequencies (harmonic, cm-1): 22, 44, 58, 86, 156, 183, 252, 299, 343, 470, 480, 577, 586, 635, 682, 690, 774, 777, 787, 842, 866, 893, 958, 975, 986, 1005, 1092, 1111, 1150, 1168, 1232, 1246, 1254, 1310, 1322, 1333, 1350, 1384, 1410, 1423, 1486, 1529, 1715, 1820, 3052, 3099, 3107, 3158, 3160, 3172, 3772
Zero-point energy: 367 kJ/mol
Entropy at 298.15 K (vibrations below 60 cm^-1 counted as 60): 435.1 J/(mol K)
Rotational constants (GHz): 2.847, 0.458, 0.450

19
O=C(O)[C@@H]1CO[C@@H](O[N+](=O)[O-])C1
O -2.117 0.329 -1.919
C -0.953 0.105 -2.115
O -0.506 -0.523 -3.221
C 0.191 0.469 -1.197
C 0.853 -0.788 -0.631
O 0.025 -1.131 0.479
C -0.318 0.054 1.117
O 0.702 0.434 2.066
N 0.730 -0.384 3.225
O -0.193 -1.131 3.405
O 1.702 -0.188 3.894
C -0.302 1.172 0.069
H -1.285 -0.734 -3.750
H 0.903 1.062 -1.769
H 0.869 -1.633 -1.311
H 1.867 -0.565 -0.293
H -1.252 -0.096 1.643
H 0.380 1.959 0.379
H -1.295 1.587 -0.070

O=C(OO)[C@@H]1C[C@@H](S)CO1, C5H8O4S:

Frequencies (harmonic, cm-1): 21, 39, 107, 156, 232, 240, 252, 344, 371, 381, 410, 482, 640, 705, 712, 749, 759, 894, 901, 919, 933, 969, 978, 1020, 1069, 1096, 1134, 1191, 1223, 1233, 1250, 1304, 1315, 1339, 1377, 1412, 1491, 1503, 1519, 1803, 2698, 3033, 3067, 3102, 3114, 3147, 3151, 3521
Zero-point energy: 355 kJ/mol
Entropy at 298.15 K (vibrations below 60 cm^-1 counted as 60): 415.6 J/(mol K)
Rotational constants (GHz): 3.258, 0.561, 0.530

18
O=C(OO)[C@@H]1C[C@@H](S)CO1
O 0.788 1.737 -1.347
C -0.214 1.573 -0.697
O -1.041 2.577 -0.366
O -0.530 3.829 -0.856
C -0.692 0.266 -0.104
C 0.166 -0.097 1.131
C 0.606 -1.531 0.823
S -0.544 -2.791 1.448
C 0.653 -1.498 -0.696
O -0.521 -0.770 -1.051
H 0.266 3.514 -1.333
H -1.752 0.347 0.132
H 1.043 0.550 1.185
H -0.392 -0.014 2.058
H 1.570 -1.770 1.268
H -1.540 -2.480 0.609
H 0.591 -2.475 -1.163
H 1.543 -0.966 -1.043

O=C(OO)[C@@H]1C[C@H](S)CO1, C5H8O4S:

Frequencies (harmonic, cm-1): 16, 32, 131, 191, 223, 238, 260, 300, 336, 384, 407, 479, 487, 712, 725, 768, 797, 890, 896, 925, 959, 966, 1000, 1021, 1095, 1103, 1142, 1194, 1228, 1257, 1284, 1298, 1329, 1338, 1384, 1410, 1496, 1502, 1520, 1800, 2692, 3033, 3074, 3083, 3106, 3142, 3146, 3521
Zero-point energy: 355 kJ/mol
Entropy at 298.15 K (vibrations below 60 cm^-1 counted as 60): 415.8 J/(mol K)
Rotational constants (GHz): 2.676, 0.562, 0.534

18
O=C(OO)[C@@H]1C[C@H](S)CO1
O -1.662 1.365 -0.005
C -0.712 1.367 0.737
O -0.345 2.445 1.448
O -1.207 3.558 1.155
C 0.242 0.216 0.972
C 1.121 -0.004 -0.280
C 0.872 -1.479 -0.612
S 1.068 -1.937 -2.345
C -0.519 -1.700 -0.043
O -0.503 -0.972 1.180
H -1.839 3.129 0.541
H 0.824 0.411 1.870
H 0.783 0.621 -1.105
H 2.168 0.214 -0.090
H 1.581 -2.108 -0.075
H 0.148 -1.087 -2.819
H -0.738 -2.738 0.189
H -1.282 -1.302 -0.719

O=C[C@@H]1C[C@H](Br)CO1, C5H7BrO2:

Frequencies (harmonic, cm-1): 55, 106, 115, 224, 303, 322, 392, 534, 561, 724, 773, 847, 882, 950, 972, 988, 1042, 1078, 1097, 1142, 1185, 1219, 1245, 1278, 1308, 1327, 1347, 1383, 1398, 1489, 1518, 1783, 2967, 3002, 3044, 3066, 3135, 3146, 3152
Zero-point energy: 306 kJ/mol
Entropy at 298.15 K (vibrations below 60 cm^-1 counted as 60): 377.8 J/(mol K)
Rotational constants (GHz): 1.985, 1.175, 0.890

15
O=C[C@@H]1C[C@H](Br)CO1
O 0.990 -2.734 -0.002
C 0.088 -2.016 0.348
C -0.394 -0.848 -0.494
C 0.722 0.151 -0.817
C 0.513 1.219 0.242
Br 1.338 0.680 1.927
C -0.996 1.222 0.376
O -1.394 -0.133 0.227
H -0.463 -2.169 1.291
H -0.829 -1.264 -1.406
H 0.557 0.599 -1.798
H 1.704 -0.312 -0.801
H 0.939 2.186 -0.001
H -1.422 1.833 -0.428
H -1.354 1.586 1.335